**Computed reaction thermochemistry (isolated molecules, 298.15 K, from a machine-learned potential, ±0.6 kcal/mol)**

reaction: reaction enthalpy (kcal/mol)
- COC=NOC(C)=O + methane, C = ethane, CC + COC=NOC=O: 8.9
- COCC(=O)ON=CO + hydrogen, [H][H] = COCC(=O)ONCO: -13.1